# Conformers (calculated, isolated molecules, atoms numbered as in the SMILES, hydrogens last, ±0.004 eV)

## C[C@H](c1ccncc1)[C@H]1CCCC[C@@H]2C[C@@H]21

{"conformer": "1", "shape": "C1-C2-C3-C4 113°; C1-C2-C9-C10 -177°", "energy_above_the_lowest_ev": 0.000}
{"conformer": "2", "shape": "C1-C2-C3-C4 153°; C1-C2-C9-C10 -60°", "energy_above_the_lowest_ev": 0.030}
{"conformer": "3", "shape": "C1-C2-C3-C4 117°; C1-C2-C9-C10 178°", "energy_above_the_lowest_ev": 0.116}
{"conformer": "4", "shape": "C1-C2-C3-C4 142°; C1-C2-C9-C10 58°", "energy_above_the_lowest_ev": 0.161}
{"conformer": "5", "shape": "C1-C2-C3-C4 -67°; C1-C2-C9-C10 179°", "energy_above_the_lowest_ev": 0.177}

## C[C@H](c1ccncc1)[C@H]1CCO[C@]2(OC(F)(F)F)CC[C@H]2C1

{"conformer": "1", "shape": "C1-C2-C3-C4 114°; C1-C2-C9-C10 -176°; O12-C13-O14-C15 -46°; C13-O14-C15-F16 82°", "energy_above_the_lowest_ev": 0.000}
{"conformer": "2", "shape": "C1-C2-C3-C4 156°; C1-C2-C9-C10 -61°; O12-C13-O14-C15 -47°; C13-O14-C15-F16 82°", "energy_above_the_lowest_ev": 0.017}
{"conformer": "3", "shape": "C1-C2-C3-C4 -64°; C1-C2-C9-C10 -178°; O12-C13-O14-C15 -79°; C13-O14-C15-F16 153°", "energy_above_the_lowest_ev": 0.022}
{"conformer": "4", "shape": "C1-C2-C3-C4 133°; C1-C2-C9-C10 64°; O12-C13-O14-C15 -46°; C13-O14-C15-F16 -159°", "energy_above_the_lowest_ev": 0.041}